Bonds broken and formed, computed (isolated molecules, 298.15 K, bond dissociation enthalpies in kcal/mol, from a machine-learned potential, ±0.5 kcal/mol)

CC(=O)C=C(O)C(=O)O + OO (hydrogen peroxide) → CC(=O)O (acetic acid) + O=C(O)C(O)=CO
Broken: C-C in CC(=O)C=C(O)C(=O)O 104.3, O-O in OO (hydrogen peroxide) 50.1
Formed: C-O in CC(=O)O (acetic acid) 109.3, C-O in O=C(O)C(O)=CO 112.4
ΔH = 154.4 - 221.7 = -67.3 kcal/mol